A relaxed molecule: calculated positions (Å); atoms in the order of the SMILES, hydrogens last

# N=C=NCC=O

N1: at (-1.529, -1.921, -0.748)
C2: at (-1.228, -0.835, -0.274)
N3: at (-1.102, 0.209, 0.347)
C4: at (0.142, 0.749, 0.817)
C5: at (1.287, 0.616, -0.155)
O6: at (1.228, -0.001, -1.186)
H7: at (-1.478, -2.022, -1.751)
H8: at (0.012, 1.808, 1.047)
H9: at (0.453, 0.268, 1.751)
H10: at (2.214, 1.129, 0.153)

Double bonds: N1=C2, C2=N3, C5=O6

Angles: N1–C2–N3 169°, C2–N3–C4 125°, N3–C4–C5 114°, C4–C5–O6 124°